Bonds broken and formed, calculated (isolated molecules, 298.15 K, bond dissociation enthalpies in kJ/mol, machine-learned potential, ±1.9 kJ/mol)

Oc1cc(F)no1 + hydrogen bromide (Br) → Fc1cc(Br)on1 + water (O); broken C-O in Oc1cc(F)no1 501, Br-H in hydrogen bromide (Br) 365; formed C-Br in Fc1cc(Br)on1 353, O-H in water (O) 496; ΔH 866 - 849 = 17 kJ/mol